Bond lengths and angles of OC[C@]1(Oc2n[nH]c(B(O)O)n2)CC[C@H]1C[C@H](O)c1cncnn1, calculated (gas phase, atoms numbered as in the SMILES, hydrogens last)

bond: length (Å)
O1-C2: 1.413
C2-C3: 1.516
C3-O4: 1.442
O4-C5: 1.338
C5:N6: 1.324
N6:N7: 1.354
N7:C8: 1.341
C8-B9: 1.562
B9-O10: 1.356
B9-O11: 1.350
C8:N12: 1.333
C3-C13: 1.533
C13-C14: 1.545
C14-C15: 1.553
C15-C16: 1.524
C16-C17: 1.531
C17-O18: 1.412
C17-C19: 1.509
C19:C20: 1.399
C20:N21: 1.324
N21:C22: 1.338
C22:N23: 1.328
N23:N24: 1.332
C15-C3: 1.547
N24:C19: 1.328
N12:C5: 1.349

angle: value (degrees)
O1-C2-C3: 112.0
C2-C3-O4: 109.0
C2-C3-C13: 113.8
C2-C3-C15: 112.1
O4-C3-C13: 118.0
O4-C3-C15: 112.8
C13-C3-C15: 90.1
C3-O4-C5: 118.8
O4-C5-N6: 124.8
O4-C5-N12: 119.3
N6-C5-N12: 116.0
C5-N6-N7: 101.0
N6-N7-C8: 111.4
N7-C8-B9: 126.9